**Calculated conformers of CC(=O)CC(C)(C)CN (gas phase, atoms numbered as in the SMILES, hydrogens last, ±0.1 kcal/mol)**

conformer: shape, energy above the lowest (kcal/mol)
1: C1-C2-C4-C5 -106°; C2-C4-C5-C6 63°; C4-C5-C8-N9 -50°; C5-C8-N9-H23 -157°, 0.00
2: C1-C2-C4-C5 -152°; C2-C4-C5-C6 -75°; C4-C5-C8-N9 48°; C5-C8-N9-H23 -167°, 0.83
3: C1-C2-C4-C5 179°; C2-C4-C5-C6 63°; C4-C5-C8-N9 62°; C5-C8-N9-H23 76°, 1.35
4: C1-C2-C4-C5 -109°; C2-C4-C5-C6 55°; C4-C5-C8-N9 59°; C5-C8-N9-H23 -167°, 2.02